Calculated reaction energies (isolated molecules, 298.15 K, ±2 kJ/mol)

| reaction | type | ΔH (kJ/mol) |
| --- | --- | --- |
| C#Cn1cncc1CN + chlorine (ClCl) ⇌ C#Cn1cnc(Cl)c1CN + hydrogen chloride (Cl) | chlorination of the aromatic ring | -116.4 |
| C#Cn1cncn1 + chlorine (ClCl) ⇌ C#Cn1ncnc1Cl + hydrogen chloride (Cl) | chlorination of the aromatic ring | -106.9 |
| C#Cn1cnnn1 + nitric acid (O[N+](=O)[O-]) ⇌ C#Cn1nnnc1[N+](=O)[O-] + water (O) | nitration of the aromatic ring with nitric acid | -55.1 |
| C#Cn1ncc(O)n1 + chlorine (ClCl) ⇌ C#Cn1nc(O)c(Cl)n1 + hydrogen chloride (Cl) | chlorination of the aromatic ring | -103.2 |
| C#Cn1nccn1 + chlorine (ClCl) ⇌ C#Cn1ncc(Cl)n1 + hydrogen chloride (Cl) | chlorination of the aromatic ring | -106.0 |
| C#Cn1ncnn1 + chlorine (ClCl) ⇌ C#Cn1nnc(Cl)n1 + hydrogen chloride (Cl) | chlorination of the aromatic ring | -101.9 |